## Bond dissociation enthalpies, calculated (gas phase, 298.15 K, machine-learned potential, ±0.02 eV)

### CC(=O)Oc1ccc(C(C)=O)o1

bond: radicals formed, bond dissociation enthalpy (eV)
C-C: [CH3] (methyl radical) + CC(=O)c1ccc(O[C]=O)o1, 4.156
C-O: C[C]=O (acetyl radical) + CC(=O)c1ccc([O])o1, 2.386
C-O: CC([O])=O + CC(=O)c1cc[c]o1, 4.607
C-C: CC(=O)Oc1cc[c]o1 + C[C]=O (acetyl radical), 4.685
C-C: CC(=O)Oc1ccc([C]=O)o1 + [CH3] (methyl radical), 3.744
C-H: [CH2]C(=O)Oc1ccc(C(C)=O)o1 + [H] (hydrogen atom), 4.252
C-H: CC(=O)Oc1[c]cc(C(C)=O)o1 + [H] (hydrogen atom), 5.252
C-H: CC(=O)Oc1c[c]c(C(C)=O)o1 + [H] (hydrogen atom), 5.223
C-H: [CH2]C(=O)c1ccc(OC(C)=O)o1 + [H] (hydrogen atom), 4.171

### C#CC1CCCC(OC(C)=O)C1

C-C: [C]#C + CC(=O)OC1C[CH]CCC1, 5.379
C-O: C#CC1C[CH]CCC1 + CC([O])=O, 3.921
C-O: C#CC1CCCC([O])C1 + C[C]=O (acetyl radical), 4.376
C-C: C#CC1CCCC(O[C]=O)C1 + [CH3] (methyl radical), 4.070
C-H: [C]#CC1CCCC(OC(C)=O)C1 + [H] (hydrogen atom), 5.777
C-H: C#C[C]1CCCC(OC(C)=O)C1 + [H] (hydrogen atom), 3.788
C-H: C#CC1[CH]CCC(OC(C)=O)C1 + [H] (hydrogen atom), 4.343
C-H: C#CC1C[CH]CC(OC(C)=O)C1 + [H] (hydrogen atom), 4.301
C-H: C#CC1CC[CH]C(OC(C)=O)C1 + [H] (hydrogen atom), 4.360
C-H: C#CC1CCC[C](OC(C)=O)C1 + [H] (hydrogen atom), 4.313
C-H: C#CC1CCCC(OC([CH2])=O)C1 + [H] (hydrogen atom), 4.271
C-H: C#CC1[CH]C(OC(C)=O)CCC1 + [H] (hydrogen atom), 4.398

### COCNC(=O)CS

C-O: [CH3] (methyl radical) + [O]CNC(=O)CS, 3.668
C-O: C[O] (methoxy radical) + [CH2]NC(=O)CS, 3.567
C-N: [CH2]OC + [NH]C(=O)CS, 4.235
C-N: COC[NH] + O=[C]CS, 4.264
C-C: COCN[C]=O + [CH2]S, 3.536
C-S: [CH2]C(=O)NCOC + [SH] (sulfanyl radical), 3.093
C-H: [CH2]OCNC(=O)CS + [H] (hydrogen atom), 4.199
C-H: CO[CH]NC(=O)CS + [H] (hydrogen atom), 4.097
N-H: COC[N]C(=O)CS + [H] (hydrogen atom), 4.758
C-H: COCNC(=O)[CH]S + [H] (hydrogen atom), 3.706
S-H: COCNC(=O)C[S] + [H] (hydrogen atom), 3.771

### CSCN

C-S: [CH3] (methyl radical) + NC[S], 3.191
C-S: C[S] + [CH2]N, 2.915
C-N: [CH2]SC + [NH2] (amino radical), 3.446
C-H: [CH2]SCN + [H] (hydrogen atom), 4.048
C-H: CS[CH]N + [H] (hydrogen atom), 3.904
N-H: CSC[NH] + [H] (hydrogen atom), 4.362

### CC(C)(COC(=O)C1CCCSC1)c1nncc2[nH]ccc12

C-C: [CH3] (methyl radical) + C[C](COC(=O)C1CCCSC1)c1nncc2[nH]ccc12, 3.387
C-C: C[C](C)c1nncc2[nH]ccc12 + [CH2]OC(=O)C1CCCSC1, 3.382
C-O: [CH2]C(C)(C)c1nncc2[nH]ccc12 + [O]C(=O)C1CCCSC1, 3.977
C-O: CC(C)(C[O])c1nncc2[nH]ccc12 + O=[C]C1CCCSC1, 4.348
C-C: CC(C)(CO[C]=O)c1nncc2[nH]ccc12 + [CH]1CCCSC1, 4.005
C-C: C[C](C)COC(=O)C1CCCSC1 + [c]1nncc2[nH]ccc12, 4.244
C-H: [CH2]C(C)(COC(=O)C1CCCSC1)c1nncc2[nH]ccc12 + [H] (hydrogen atom), 4.455
C-H: CC(C)([CH]OC(=O)C1CCCSC1)c1nncc2[nH]ccc12 + [H] (hydrogen atom), 4.240
C-H: CC(C)(COC(=O)[C]1CCCSC1)c1nncc2[nH]ccc12 + [H] (hydrogen atom), 4.007
C-H: CC(C)(COC(=O)C1[CH]CCSC1)c1nncc2[nH]ccc12 + [H] (hydrogen atom), 4.314
C-H: CC(C)(COC(=O)C1C[CH]CSC1)c1nncc2[nH]ccc12 + [H] (hydrogen atom), 4.260
C-H: CC(C)(COC(=O)C1CC[CH]SC1)c1nncc2[nH]ccc12 + [H] (hydrogen atom), 4.091
C-H: CC(C)(COC(=O)C1[CH]SCCC1)c1nncc2[nH]ccc12 + [H] (hydrogen atom), 4.114
C-H: CC(C)(COC(=O)C1CCCSC1)c1nn[c]c2[nH]ccc12 + [H] (hydrogen atom), 4.660
N-H: CC(C)(COC(=O)C1CCCSC1)c1nncc2c1C=C[N]2 + [H] (hydrogen atom), 4.204
C-H: CC(C)(COC(=O)C1CCCSC1)c1nncc2[nH][c]cc12 + [H] (hydrogen atom), 5.185
C-H: CC(C)(COC(=O)C1CCCSC1)c1nncc2[nH]c[c]c12 + [H] (hydrogen atom), 5.168

### N#CCC(=O)c1cccc(C(N)=O)c1

C-C: [C]#N + [CH2]C(=O)c1cccc(C(N)=O)c1, 4.878
C-C: [CH2]C#N + NC(=O)c1cccc([C]=O)c1, 3.271
C-C: N#CC[C]=O + NC(=O)c1c[c]ccc1, 4.369
C-C: N#CCC(=O)c1c[c]ccc1 + N[C]=O, 4.399
C-N: N#CCC(=O)c1cccc([C]=O)c1 + [NH2] (amino radical), 4.338
C-H: N#C[CH]C(=O)c1cccc(C(N)=O)c1 + [H] (hydrogen atom), 3.909
C-H: N#CCC(=O)c1[c]ccc(C(N)=O)c1 + [H] (hydrogen atom), 4.904
C-H: N#CCC(=O)c1c[c]cc(C(N)=O)c1 + [H] (hydrogen atom), 4.910
C-H: N#CCC(=O)c1cc[c]c(C(N)=O)c1 + [H] (hydrogen atom), 4.869
N-H: N#CCC(=O)c1cccc(C([NH])=O)c1 + [H] (hydrogen atom), 4.847
C-H: N#CCC(=O)c1[c]c(C(N)=O)ccc1 + [H] (hydrogen atom), 4.717

### CC(C)(C)CC(F)CO

C-C: [CH3] (methyl radical) + C[C](C)CC(F)CO, 3.749
C-C: C[C](C)C (tert-butyl radical) + [CH2]C(F)CO, 3.744
C-C: [CH2]C(C)(C)C + OC[CH]F, 3.988
C-F: CC(C)(C)C[CH]CO + [F] (fluorine atom), 4.962
C-C: CC(C)(C)C[CH]F + [CH2]O, 3.818
C-O: [CH2]C(F)CC(C)(C)C + [OH] (hydroxyl radical), 4.168
C-H: [CH2]C(C)(C)CC(F)CO + [H] (hydrogen atom), 4.434
C-H: CC(C)(C)[CH]C(F)CO + [H] (hydrogen atom), 4.304
C-H: CC(C)(C)C[C](F)CO + [H] (hydrogen atom), 4.265
C-H: CC(C)(C)CC(F)[CH]O + [H] (hydrogen atom), 4.132
O-H: CC(C)(C)CC(F)C[O] + [H] (hydrogen atom), 4.618

### CSCNC(=O)NCSC

C-S: [CH3] (methyl radical) + CSCNC(=O)NC[S], 3.229
C-S: C[S] + [CH2]NC(=O)NCSC, 2.939
C-N: [CH2]SC + CSCNC([NH])=O, 3.653
C-N: CSC[NH] + CSCN[C]=O, 4.098
C-H: [CH2]SCNC(=O)NCSC + [H] (hydrogen atom), 4.062
C-H: CS[CH]NC(=O)NCSC + [H] (hydrogen atom), 3.986
N-H: CSC[N]C(=O)NCSC + [H] (hydrogen atom), 4.368